# Vibrations of CP(C)(=O)CS, C3H9OPS, computed (gas phase, harmonic)

Vibrational wavenumbers, cm⁻¹: 84, 148, 167, 194, 232, 244, 278, 309, 349, 396, 652, 696, 746, 756, 789, 858, 877, 913, 954, 962, 1142, 1214, 1250, 1325, 1336, 1437, 1456, 1460, 1466, 1476, 2675, 3044, 3046, 3056, 3119, 3136, 3140, 3144, 3150
Zero-point energy: 3.204 eV
Entropy at 298.15 K (vibrations below 60 cm^-1 counted as 60): 379.2 J/(mol K)
Rotational constants (GHz): 3.739, 1.469, 1.446